**Vibrations (calculated, gas phase, harmonic)**

C#CCCC(OC)(OC)OC, C8H14O3

Vibrational wavenumbers, cm⁻¹: 48, 81, 90, 91, 101, 116, 167, 185, 194, 220, 268, 301, 323, 340, 402, 411, 476, 546, 583, 641, 647, 676, 770, 783, 950, 951, 1039, 1083, 1087, 1093, 1130, 1150, 1186, 1188, 1189, 1197, 1218, 1228, 1262, 1277, 1308, 1335, 1402, 1470, 1474, 1480, 1487, 1493, 1498, 1508, 1513, 1521, 1525, 1528, 2175, 3029, 3030, 3051, 3064, 3075, 3100, 3106, 3112, 3129, 3129, 3145, 3154, 3157, 3466
Zero-point energy: 133.2 kcal/mol
Entropy at 298.15 K (vibrations below 60 cm^-1 counted as 60): 479.5 J/(mol K)
Rotational constants (GHz): 1.563, 0.665, 0.640

C[Si](C)(C)[C@H](C#N)Cc1ccc(F)cc1, C12H16FNSi

Vibrational wavenumbers, cm⁻¹: 40, 49, 60, 96, 102, 133, 142, 153, 159, 166, 178, 203, 213, 234, 260, 302, 322, 394, 421, 428, 462, 470, 520, 608, 632, 647, 659, 684, 705, 709, 722, 754, 771, 799, 834, 844, 854, 863, 872, 875, 883, 960, 985, 1004, 1033, 1039, 1117, 1136, 1181, 1229, 1236, 1268, 1282, 1290, 1294, 1300, 1323, 1341, 1377, 1450, 1456, 1459, 1461, 1468, 1471, 1477, 1494, 1554, 1642, 1660, 2268, 3026, 3028, 3029, 3030, 3043, 3092, 3108, 3109, 3111, 3115, 3123, 3125, 3178, 3196, 3215, 3217
Zero-point energy: 156.1 kcal/mol
Entropy at 298.15 K (vibrations below 60 cm^-1 counted as 60): 550.0 J/(mol K)
Rotational constants (GHz): 0.870, 0.350, 0.314

CS(=O)(=O)c1ccc(C#N)cc1Br, C8H6BrNO2S

Vibrational wavenumbers, cm⁻¹: 54, 80, 115, 135, 139, 171, 196, 234, 257, 301, 318, 334, 411, 450, 457, 501, 515, 568, 597, 607, 683, 719, 779, 858, 864, 912, 977, 979, 1000, 1055, 1130, 1162, 1190, 1216, 1282, 1298, 1353, 1386, 1406, 1457, 1465, 1497, 1587, 1636, 2286, 3061, 3166, 3183, 3212, 3218, 3224
Zero-point energy: 79.6 kcal/mol
Entropy at 298.15 K (vibrations below 60 cm^-1 counted as 60): 467.1 J/(mol K)
Rotational constants (GHz): 0.763, 0.411, 0.284

NCC(=O)Nc1cccc(C(N)=O)c1, C9H11N3O2

Vibrational wavenumbers, cm⁻¹: 34, 43, 70, 98, 106, 154, 186, 232, 258, 269, 277, 349, 387, 419, 464, 501, 526, 533, 577, 598, 627, 675, 695, 745, 755, 765, 822, 866, 920, 931, 934, 949, 990, 1000, 1016, 1087, 1096, 1116, 1147, 1179, 1183, 1252, 1270, 1317, 1334, 1351, 1393, 1393, 1471, 1485, 1516, 1583, 1628, 1646, 1658, 1669, 1748, 1753, 3054, 3106, 3172, 3199, 3221, 3247, 3529, 3541, 3611, 3616, 3747
Zero-point energy: 125.9 kcal/mol
Entropy at 298.15 K (vibrations below 60 cm^-1 counted as 60): 482.6 J/(mol K)
Rotational constants (GHz): 1.386, 0.368, 0.293

C=C(C)[C@H](c1ccccc1)C(C)C, C13H18

Vibrational wavenumbers, cm⁻¹: 35, 63, 81, 99, 149, 168, 199, 220, 246, 259, 302, 314, 364, 411, 414, 440, 462, 537, 549, 627, 636, 711, 725, 761, 817, 858, 877, 885, 910, 928, 937, 965, 978, 987, 1004, 1009, 1019, 1038, 1052, 1071, 1093, 1148, 1153, 1173, 1199, 1205, 1218, 1286, 1289, 1311, 1338, 1356, 1359, 1389, 1405, 1413, 1423, 1454, 1485, 1489, 1493, 1496, 1504, 1510, 1516, 1531, 1630, 1650, 1697, 3014, 3027, 3028, 3030, 3038, 3093, 3097, 3104, 3119, 3122, 3126, 3138, 3169, 3177, 3187, 3194, 3206, 3226
Zero-point energy: 172.1 kcal/mol
Entropy at 298.15 K (vibrations below 60 cm^-1 counted as 60): 476.9 J/(mol K)
Rotational constants (GHz): 1.188, 0.578, 0.496

CN(CC(=O)c1csc(CNC(F)(F)F)n1)c1nccnn1, C11H11F3N6OS

Vibrational wavenumbers, cm⁻¹: 18, 22, 30, 44, 50, 63, 86, 103, 125, 126, 136, 150, 167, 198, 231, 253, 275, 293, 335, 382, 398, 424, 448, 486, 501, 519, 547, 551, 581, 590, 610, 627, 642, 652, 666, 744, 777, 791, 798, 814, 826, 858, 871, 915, 936, 967, 993, 1009, 1016, 1039, 1075, 1082, 1111, 1122, 1128, 1141, 1155, 1174, 1187, 1233, 1246, 1275, 1282, 1298, 1342, 1359, 1365, 1375, 1411, 1443, 1456, 1477, 1492, 1510, 1512, 1517, 1524, 1546, 1555, 1579, 1604, 1746, 3005, 3031, 3067, 3107, 3113, 3147, 3156, 3174, 3224, 3263, 3518
Zero-point energy: 147.0 kcal/mol
Entropy at 298.15 K (vibrations below 60 cm^-1 counted as 60): 621.5 J/(mol K)
Rotational constants (GHz): 0.344, 0.221, 0.154